**Calculated enthalpies of homolysis (isolated molecules, 298.15 K, from a machine-learned potential, ±0.5 kcal/mol)**

O=CCNC(=O)NCCO

bond  radicals formed            enthalpy of homolysis (kcal/mol)
C-C   [CH]=O + [CH2]NC(=O)NCCO   78.8
C-H   O=C[CH]NC(=O)NCCO + [H]    79.7
C-C   [CH2]NC(=O)NCC=O + [CH2]O  83.4
C-N   [CH2]C=O + [NH]C(=O)NCCO   86.1
C-H   O=[C]CNC(=O)NCCO + [H]     91.8
C-H   O=CCNC(=O)NC[CH]O + [H]    93.2
C-H   O=CCNC(=O)N[CH]CO + [H]    94.5
C-N   [NH]C(=O)NCC=O + [CH2]CO   94.6
C-N   O=[C]NCC=O + [NH]CCO       96.0
C-N   [NH]CC=O + O=[C]NCCO       96.8
C-O   [CH2]CNC(=O)NCC=O + [OH]   97.6
N-H   O=CCNC(=O)[N]CCO + [H]     103.3
N-H   O=CC[N]C(=O)NCCO + [H]     106.0
O-H   [O]CCNC(=O)NCC=O + [H]     106.3

O=CCNC(=O)NCc1ccccc1

bond  radicals formed                 enthalpy of homolysis (kcal/mol)
C-H   O=C[CH]NC(=O)NCc1ccccc1 + [H]   78.3
C-C   [CH]=O + [CH2]NC(=O)NCc1ccccc1  78.7
C-N   [NH]C(=O)NCC=O + [CH2]c1ccccc1  79.4
C-H   O=CCNC(=O)N[CH]c1ccccc1 + [H]   82.6
C-N   [CH2]C=O + [NH]C(=O)NCc1ccccc1  84.6
C-H   O=[C]CNC(=O)NCc1ccccc1 + [H]    90.8
C-N   [NH]CC=O + O=[C]NCc1ccccc1      95.4
C-N   O=[C]NCC=O + [NH]Cc1ccccc1      95.6
C-C   [CH2]NC(=O)NCC=O + [c]1ccccc1   96.6
N-H   O=CCNC(=O)[N]Cc1ccccc1 + [H]    102.9
N-H   O=CC[N]C(=O)NCc1ccccc1 + [H]    104.3
C-H   O=CCNC(=O)NCc1c[c]ccc1 + [H]    112.4
C-H   O=CCNC(=O)NCc1cc[c]cc1 + [H]    112.7
C-H   O=CCNC(=O)NCc1[c]cccc1 + [H]    113.7

C#CCNCBr

bond  radicals formed     enthalpy of homolysis (kcal/mol)
C-Br  C#CCN[CH2] + [Br]   68.6
C-N   C#C[CH2] + [NH]CBr  74.7
C-H   C#C[CH]NCBr + [H]   82.7
C-N   C#CC[NH] + [CH2]Br  88.2
C-H   C#CCN[CH]Br + [H]   97.6
N-H   C#CC[N]CBr + [H]    100.2
C-C   [C]#C + [CH2]NCBr   117.0
C-H   [C]#CCNCBr + [H]    133.6